(AgCl)4 clusters (±0.5 kcal/mol), calculated:

| isomer | shape | neighbours per atom | relative energy (kcal/mol) |
| --- | --- | --- | --- |
| A | flattened | 2.0 | 0 |
| B | round | 2.2 | 15 |
| C | round | 3.0 | 20 |

Isomer A (Å):
Cl -0.021 -2.801 0.133
Ag 0.204 -0.932 1.533
Cl 0.427 0.928 2.946
Ag 1.680 1.757 1.145
Cl -0.392 0.489 -3.190
Cl 2.940 2.597 -0.647
Ag 1.272 1.538 -1.912
Ag -0.203 -1.150 -1.523

Neighbours:
Ag: 4 with 2 Cl
Cl: 4 with 2 Ag

Isomer B (Å):
Ag 0.724 -0.516 -0.763
Cl -1.429 2.092 1.924
Ag 0.906 1.403 1.569
Ag -1.441 -0.296 1.337
Cl -0.831 -2.271 0.262
Cl -0.243 1.083 -2.520
Cl 2.724 0.304 0.614
Ag -1.059 1.914 -0.503

Neighbours:
Ag: 3 with 2 Cl, 1 with 3 Cl
Cl: 3 with 2 Ag, 1 with 3 Ag

Isomer C (Å):
atom,x,y,z
Ag,0.168,0.188,0.209
Cl,-0.206,-0.229,2.738
Cl,-0.234,2.719,-0.166
Ag,0.205,2.300,2.354
Cl,2.689,-0.223,-0.219
Ag,2.317,0.171,2.315
Ag,2.299,2.306,0.185
Cl,2.741,2.696,2.708

Neighbours:
Ag: 4 with 3 Cl
Cl: 4 with 3 Ag

---

(AlAs)8 clusters (±0.05 eV):

isomer: A, B, C, D, E, F
shape: compact, compact, compact, compact, compact, compact
neighbours per atom: 3.0, 2.9, 2.9, 2.9, 3.0, 2.9
relative energy (eV): 0.0, 0.7, 0.9, 1.0, 1.1, 1.1

Isomer A (Å):
As 1.402 -0.188 -3.856
Al 2.014 1.667 -2.386
Al -0.573 1.884 -0.243
As 0.084 3.093 -2.233
As 0.482 2.235 1.857
Al -0.887 -1.505 -0.029
Al 2.059 -1.033 -1.686
As 2.575 -0.767 2.920
As 0.999 -2.916 -0.695
As -2.133 0.208 -1.108
Al 1.225 -2.276 1.622
Al 2.369 0.854 1.136
As 3.617 0.672 -0.879
Al 0.260 0.004 2.751
As -1.089 -1.944 2.341
Al -0.529 0.798 -2.813

Neighbours:
Al: 8 with 3 As
As: 8 with 3 Al

Isomer B (Å):
Al (-0.04, -1.96, -2.40); Al (0.50, -2.06, 0.86); As (-0.55, -3.59, -0.65); As (-0.34, 2.83, 1.69); As (2.30, -0.46, 0.50); As (-0.62, -1.22, 2.86); As (-2.29, -1.16, -2.98); Al (-2.15, -1.77, -0.65); As (-2.61, -0.69, 1.47); Al (1.42, -0.00, -1.67); Al (0.54, 0.62, 1.75); As (0.67, 2.04, -2.67); As (-2.81, 2.72, -1.25); Al (-2.22, 1.57, 0.78); Al (-1.57, 1.05, -2.46); Al (-0.43, 2.94, -0.73)

Neighbours:
Al: 6 with 3 As, 2 with 2 As
As: 6 with 3 Al, 2 with 2 Al and 1 As

Isomer C (Å):
Al (2.83, -0.97, 0.72); As (-1.18, 2.04, 0.78); As (2.94, -1.52, -1.60); Al (-1.39, -0.34, 1.18); As (-0.24, -0.52, 3.31); Al (1.80, 1.33, -3.20); As (-0.41, 0.33, -3.17); Al (3.09, 1.84, -0.82); Al (0.82, 1.19, 1.90); As (3.98, 0.43, -2.64); Al (0.51, -1.17, -1.54); Al (-0.18, 1.96, -1.37); As (1.65, 3.41, -1.95); Al (0.77, -2.01, 1.72); As (-0.92, -2.38, -0.02); As (3.21, 1.30, 1.53)

Neighbours:
Al: 6 with 3 As, 2 with 2 As
As: 6 with 3 Al, 2 with 2 Al and 1 As

---

(InP)2 clusters (±0.05 eV):

| isomer | shape | neighbours per atom | relative energy (eV) |
| --- | --- | --- | --- |
| A | flat | 2.5 | 0.0 |
| B | flat | 2.0 | 0.5 |
| C | compact | 2.5 | 1.0 |
| D | flattened | 2.0 | 2.2 |

Isomer A (Å):
atom,x,y,z
P,-0.362,-2.196,-0.825
In,-0.511,-2.224,-3.538
P,-1.776,-0.877,-1.547
In,-1.626,-0.846,1.168

Neighbours:
In: 2 with 2 P
P: 2 with 2 In and 1 P

Isomer B (Å):
P (1.26, 2.34, 1.29); P (1.75, 1.97, -0.63); In (0.65, 0.27, -2.54); In (-0.44, 0.56, 0.41)

Neighbours:
In: 1 with 1 P, 1 with 2 P
P: 1 with 1 In and 1 P, 1 with 2 In and 1 P

Isomer C (Å):
4
In2P2
In      1.149     -1.298      1.097
In      0.553     -1.222     -1.727
P       0.711      1.261     -0.210
P      -1.057      0.340      0.125

Neighbours:
In: 2 with 2 P
P: 2 with 2 In and 1 P

---

(Li2O)3 clusters (±0.05 eV):

| isomer | shape | neighbours per atom | relative energy (eV) |
| --- | --- | --- | --- |
| A | flattened | 2.9 | 0.0 |
| B | compact | 2.7 | 0.0 |
| C | long | 2.2 | 0.1 |
| D | flattened | 2.7 | 0.2 |
| E | flattened | 2.4 | 0.2 |
| F | flattened | 2.4 | 0.2 |
| G | flat | 2.0 | 0.4 |

Isomer A (Å):
atom,x,y,z
Li,0.078,-1.695,1.316
Li,1.073,0.083,0.398
O,1.747,-1.314,1.419
O,-0.397,-1.095,-0.441
Li,0.704,-0.272,-1.777
O,2.240,-0.188,-1.018
Li,-1.977,-1.311,-0.862
Li,1.552,-1.783,-0.364
Li,3.136,-0.584,0.510

Neighbours:
Li: 3 with 2 O, 2 with 3 O, 1 with 1 O
O: 2 with 4 Li, 1 with 5 Li

Isomer B (Å):
atom,x,y,z
Li,0.273,-1.862,-0.854
Li,0.032,-0.948,1.385
Li,0.440,0.223,-0.454
Li,3.233,-1.381,-1.469
O,1.916,-0.976,-0.572
Li,-1.233,0.628,0.830
O,-0.991,-0.931,-0.100
Li,2.102,0.221,0.878
O,0.519,0.789,1.331

Neighbours:
Li: 4 with 2 O, 1 with 3 O, 1 with 1 O
O: 3 with 4 Li

Isomer C (Å):
Li (3.13, -1.57, 0.90); Li (-2.15, 1.17, -0.43); Li (-2.78, -0.07, 1.06); Li (0.06, -1.21, -0.08); O (1.62, -1.00, 0.76); O (-3.82, 1.06, 0.17); Li (0.47, 0.24, 1.30); O (-1.10, 0.03, 0.47); Li (-5.32, 1.66, 0.02)

Neighbours:
Li: 4 with 2 O, 2 with 1 O
O: 2 with 3 Li, 1 with 4 Li

---

(ZnO)6 clusters (±0.5 kcal/mol):

isomer  shape      neighbours per atom  relative energy (kcal/mol)
A       flat       2.0                  0
B       round      3.0                  1
C       flat       2.3                  16
D       round      2.7                  29
E       flattened  2.5                  42
F       flattened  2.3                  50
G       flat       2.0                  65

Isomer A (Å):
O 1.561 -3.289 0.023
Zn -2.881 0.921 1.650
O -1.281 -3.419 2.078
O -3.301 -0.576 2.464
Zn 1.979 -1.802 -0.810
Zn 0.142 -3.359 1.052
Zn -1.044 2.479 -0.215
Zn 1.379 1.115 -1.451
O -2.453 2.411 0.829
O 2.385 -0.310 -1.638
O 0.366 2.536 -1.257
Zn -2.294 -2.000 2.275

Neighbours:
O: 6 with 2 Zn
Zn: 6 with 2 O

Isomer B (Å):
Zn 1.701 -0.256 -0.405
O 0.801 1.593 -0.576
Zn -0.713 0.578 -1.049
O -2.112 -0.212 -0.066
Zn -0.824 -1.819 0.037
O 0.331 -1.182 -1.307
O 2.158 -0.042 1.409
Zn 0.869 1.566 1.305
O -0.755 -1.847 1.919
Zn -1.657 -0.000 1.749
O -0.287 0.928 2.649
Zn 0.758 -0.830 2.392

Neighbours:
O: 6 with 3 Zn
Zn: 6 with 3 O

Isomer C (Å):
Zn -0.814 -1.268 3.369
O -0.539 2.300 -3.048
Zn 0.344 -3.426 2.595
Zn -0.110 0.745 -2.279
O -0.330 -2.801 4.150
O -0.821 -0.379 1.832
O -1.682 2.687 0.198
O -0.182 -0.172 -0.760
Zn 0.109 -1.582 0.395
Zn -1.107 1.033 0.678
Zn -1.263 2.904 -1.508
O 0.701 -3.230 0.873

Neighbours:
O: 4 with 2 Zn, 2 with 3 Zn
Zn: 4 with 2 O, 2 with 3 O

---

(ZnS)3 clusters (±0.5 kcal/mol):

isomer: A, B, C, D, E, F
shape: flat, flattened, flat, compact, long, compact
neighbours per atom: 2.0, 1.7, 2.0, 2.0, 1.7, 2.3
relative energy (kcal/mol): 0, 56, 61, 66, 73, 85

Isomer A (Å):
atom,x,y,z
Zn,-1.119,-1.342,-1.479
Zn,1.500,-0.277,-1.351
S,-1.000,-3.457,-1.900
Zn,1.116,-3.029,-1.884
S,-0.426,0.668,-1.101
S,2.924,-1.860,-1.712

Neighbours:
S: 3 with 2 Zn
Zn: 3 with 2 S

Isomer B (Å):
6
Zn3S3
S      -0.406     -1.453     -0.657
Zn      2.462      0.184     -1.386
S       1.506     -1.765     -1.515
Zn      2.146      1.287      1.071
Zn      0.477     -0.358      1.029
S       3.356      1.996     -0.607

Neighbours:
S: 2 with 1 S and 1 Zn, 1 with 2 Zn
Zn: 2 with 1 S, 1 with 2 S

Isomer C (Å):
S (1.54, -0.21, 1.42); Zn (-2.17, -1.33, 1.32); Zn (-0.43, 0.41, 0.64); S (2.77, 1.40, 0.73); Zn (1.09, 2.38, -0.21); S (-1.04, 2.16, -0.53)

Neighbours:
S: 2 with 1 S and 1 Zn, 1 with 2 Zn
Zn: 1 with 1 Zn, 1 with 2 S and 1 Zn, 1 with 2 S